Relaxed molecules: computed positions (Å); atoms in the order of the SMILES, hydrogens last

**C=C(F)/C=C/c1ccc(C(F)(F)F)cc1**

atom x y z
C1 1.949 0.885 4.481
C2 1.960 1.107 3.167
F3 2.883 1.941 2.652
C4 1.059 0.531 2.191
C5 1.134 0.792 0.876
C6 0.262 0.242 -0.161
C7 -0.829 -0.588 0.116
C8 -1.621 -1.088 -0.906
C9 -1.331 -0.764 -2.228
C10 -2.200 -1.261 -3.344
F11 -1.474 -1.654 -4.399
F12 -3.031 -0.305 -3.784
F13 -2.957 -2.297 -2.973
C14 -0.254 0.063 -2.525
C15 0.533 0.559 -1.497
H16 1.213 0.217 4.898
H17 2.665 1.361 5.130
H18 0.312 -0.137 2.597
H19 1.912 1.464 0.534
H20 -1.069 -0.849 1.137
H21 -2.458 -1.730 -0.680
H22 -0.029 0.311 -3.553
H23 1.372 1.201 -1.728

Bonds of each atom but hydrogen, with their lengths:
C1: C2 1.333, H16 1.078, H17 1.077
C2: C1 1.333, F3 1.346, C4 1.448
F3: C2 1.346
C4: C2 1.448, C5 1.343, H18 1.081
C5: C4 1.343, C6 1.462, H19 1.083
C6: C5 1.462, C7 1.399, C15 1.400
C7: C6 1.399, C8 1.386, H20 1.081
C8: C7 1.386, C9 1.392, H21 1.079
C9: C8 1.392, C10 1.499, C14 1.390
C10: C9 1.499, F11 1.340, F12 1.341, F13 1.336
F11: C10 1.340
F12: C10 1.341
F13: C10 1.336
C14: C9 1.390, C15 1.386, H22 1.081
C15: C6 1.400, C14 1.386, H23 1.081

C4=C5 E: C2 and C6 on opposite sides

**C=C[C@@H](CC)O/C=C/c1ccccc1**

atom x y z
C1 1.066 -1.012 2.760
C2 0.247 0.036 2.807
C3 0.290 1.205 1.866
C4 0.695 2.479 2.593
C5 0.608 3.712 1.708
O6 1.230 1.023 0.812
C7 0.851 0.287 -0.260
C8 -0.264 -0.439 -0.408
C9 -0.580 -1.183 -1.633
C10 -1.431 -2.291 -1.552
C11 -1.740 -3.042 -2.679
C12 -1.205 -2.699 -3.915
C13 -0.369 -1.591 -4.013
C14 -0.066 -0.836 -2.888
H15 0.995 -1.805 3.489
H16 1.818 -1.099 1.989
H17 -0.506 0.103 3.584
H18 -0.702 1.352 1.421
H19 1.710 2.341 2.968
H20 0.045 2.590 3.463
H21 0.890 4.608 2.260
H22 1.271 3.617 0.850
H23 -0.407 3.853 1.335
H24 1.605 0.343 -1.033
H25 -0.954 -0.552 0.416
H26 -1.844 -2.568 -0.591
H27 -2.399 -3.894 -2.591
H28 -1.445 -3.279 -4.795
H29 0.038 -1.303 -4.973
H30 0.554 0.043 -2.989

Bonds of each atom but hydrogen, with their lengths:
C1: C2 1.331, H15 1.080, H16 1.081
C2: C1 1.331, C3 1.501, H17 1.084
C3: C2 1.501, C4 1.522, O6 1.424, H18 1.097
C4: C3 1.522, C5 1.520, H19 1.091, H20 1.092
C5: C4 1.520, H21 1.090, H22 1.088, H23 1.091
O6: C3 1.424, C7 1.354
C7: O6 1.354, C8 1.339, H24 1.081
C8: C7 1.339, C9 1.468, H25 1.081
C9: C8 1.468, C10 1.399, C14 1.400
C10: C9 1.399, C11 1.389, H26 1.082
C11: C10 1.389, C12 1.390, H27 1.081
C12: C11 1.390, C13 1.391, H28 1.081
C13: C12 1.391, C14 1.388, H29 1.082
C14: C9 1.400, C13 1.388, H30 1.080

C3 [C@@H]: H18, C4, O6 clockwise seen from C2
C7=C8 E: O6 and C9 on opposite sides